# Computed geometry and vibrations (gas phase, Å, at the energy minimum)

## CC(=O)[SiH2]OCOC(F)(F)F, C4H7F3O3Si

18
CC(=O)[SiH2]OCOC(F)(F)F
C -0.528 -1.391 -1.147
H 2.141 -0.820 -1.700
O -0.865 -2.084 -0.201
O 1.485 -0.324 0.646
H -0.615 -1.606 -3.275
F 0.096 2.201 3.168
H -1.723 -0.415 -2.616
H 0.050 -1.075 1.891
C -1.292 -1.402 -2.444
O -0.356 0.839 1.470
H 0.699 1.087 -1.382
C 0.628 -0.172 1.727
C -0.024 2.088 1.842
H -2.080 -2.150 -2.410
H 1.217 0.100 2.599
Si 1.016 -0.277 -0.924
F -0.980 2.904 1.439
F 1.132 2.495 1.315

Vibrational wavenumbers, cm⁻¹: 20, 36, 41, 66, 109, 120, 144, 183, 276, 305, 343, 382, 442, 446, 534, 608, 611, 626, 657, 681, 755, 776, 855, 870, 957, 970, 1002, 1059, 1147, 1183, 1191, 1211, 1268, 1314, 1341, 1384, 1466, 1468, 1475, 1538, 1700, 2260, 2283, 3030, 3099, 3102, 3147, 3174
Zero-point energy: 309.0 kJ/mol
Entropy at 298.15 K (vibrations below 60 cm^-1 counted as 60): 470.6 J/(mol K)
Rotational constants (GHz): 1.767, 0.513, 0.497

## CC(=O)[SiH2]OCc1ccc(C(F)(F)F)cc1, C10H11F3O2Si

27
CC(=O)[SiH2]OCc1ccc(C(F)(F)F)cc1
H 2.219 1.524 2.936
H -1.158 2.741 2.540
C -1.082 0.247 -3.825
C 0.901 -0.422 -2.466
C -0.450 0.739 2.806
C -0.729 -1.146 -0.329
C 0.654 -1.261 -0.214
C -1.301 -0.673 -1.506
H 0.526 -2.174 1.716
H 1.155 1.631 0.773
H -2.374 -0.589 -1.597
F -2.358 -0.114 -3.981
H 2.538 -0.986 -1.204
C -0.484 -0.311 -2.568
H -0.523 2.403 4.141
F -1.053 1.589 -3.829
H -2.121 1.758 3.678
C 1.279 -1.722 1.074
C 1.463 -0.897 -1.292
H 2.064 -2.450 0.875
H 1.527 -0.146 -3.302
H -1.356 -1.419 0.508
O 1.907 -0.648 1.776
O -1.004 -0.348 2.861
C -1.118 1.985 3.326
F -0.416 -0.154 -4.914
Si 1.296 0.842 2.015

Vibrational wavenumbers, cm⁻¹: 7, 16, 37, 44, 62, 97, 104, 105, 165, 188, 201, 271, 305, 322, 339, 354, 407, 415, 438, 454, 523, 584, 602, 608, 625, 644, 650, 738, 752, 772, 780, 837, 860, 869, 877, 955, 964, 981, 997, 1001, 1008, 1039, 1090, 1127, 1131, 1178, 1181, 1205, 1208, 1247, 1271, 1338, 1353, 1359, 1382, 1410, 1451, 1466, 1475, 1517, 1559, 1631, 1670, 1696, 2233, 2273, 3030, 3066, 3102, 3119, 3145, 3183, 3194, 3208, 3214
Zero-point energy: 506.7 kJ/mol
Entropy at 298.15 K (vibrations below 60 cm^-1 counted as 60): 549.0 J/(mol K)
Rotational constants (GHz): 0.868, 0.232, 0.212

## CC(=O)[SiH2]OCc1ccc([N+](=O)[O-])cc1, C9H11NO4Si

26
CC(=O)[SiH2]OCc1ccc([N+](=O)[O-])cc1
O 0.864 -0.772 2.233
H -0.792 -1.614 -0.814
H -3.344 0.609 3.297
O -2.066 -1.468 1.425
N 1.072 1.407 -3.739
C -3.262 0.432 2.223
H -0.079 1.505 1.414
H 0.351 -2.410 1.095
H 3.016 0.052 0.199
Si -0.286 0.374 2.345
C -2.012 -0.360 1.938
H -4.138 -0.105 1.867
C 0.038 -0.965 -1.058
C 1.088 0.613 -2.502
H 2.084 -2.083 1.296
C 1.116 -0.871 -0.179
H -0.807 -0.275 -2.926
O 0.083 1.326 -4.451
H -0.257 0.858 3.733
H 2.992 1.386 -1.910
C 1.110 -1.630 1.119
H -3.198 1.409 1.741
C 2.178 0.727 -1.651
O 2.049 2.101 -3.978
C 0.017 -0.221 -2.232
C 2.182 -0.023 -0.485

Vibrational wavenumbers, cm⁻¹: 17, 31, 48, 52, 68, 101, 106, 118, 168, 228, 232, 303, 327, 342, 349, 411, 421, 444, 523, 534, 608, 628, 640, 651, 709, 744, 760, 783, 822, 856, 869, 873, 890, 955, 964, 989, 1001, 1002, 1009, 1036, 1122, 1129, 1132, 1182, 1197, 1243, 1270, 1336, 1349, 1383, 1386, 1410, 1451, 1466, 1475, 1517, 1535, 1587, 1651, 1656, 1695, 2232, 2276, 3030, 3068, 3102, 3122, 3145, 3189, 3198, 3235, 3235
Zero-point energy: 500.1 kJ/mol
Entropy at 298.15 K (vibrations below 60 cm^-1 counted as 60): 529.7 J/(mol K)
Rotational constants (GHz): 0.977, 0.281, 0.251